# Isomers, computed (gas phase, 298.15 K)

## C14H15NO (±0.011 eV)

isomer: ΔH relative to the lowest isomer listed (eV)
C#CC[C@@H](/C=C/c1ccc(N)cc1)OC=C: 0.000
C#CC[C@@H](/C=C\c1ccc(N)cc1)OC=C: 0.064

## C12H14 (±0.02 eV)

C/C=C/C=C/c1ccc(C)cc1: 0.000
C/C=C/C=C/Cc1ccccc1: 0.224
C=C/C=C/CCc1ccccc1: 0.328
Cc1ccc(/C=C/C2CC2)cc1: 0.576
CCC=C=Cc1ccc(C)cc1: 0.669
C(=C\c1ccccc1)/CC1CC1: 0.676
C=CC/C=C/C=C/C=C\C#CC: 2.800
C#CC/C=C/C=C/C=C/CC=C: 3.122

## C5H9Cl2F (±0.016 eV)

FCCC[C@@H](Cl)CCl: 0.000
FC[C@@H](Cl)CCCCl: 0.017

## C12H14F3N (±0.03 eV)

FC(F)(F)[C@H]1CC[C@H](c2ccncc2)CC1: 0.000
FC(F)(F)[C@@H]1CCN(Cc2ccccc2)C1: 0.564
NC[C@@H]1CC[C@H]1c1ccc(C(F)(F)F)cc1: 1.098
N[C@@H](CC1CC1)c1ccc(C(F)(F)F)cc1: 1.184
CN(C)C/C=C/c1cccc(C(F)(F)F)c1: 1.327